## Bond dissociation enthalpy by substituent, calculated (gas phase, 298.15 K, ±0.02 eV)

substituent	molecule	product	bond dissociation enthalpy (eV)
aminomethyl	N#CCNc1cccc(CN)c1	N#CCNc1[c]ccc(CN)c1 + [H]	4.881
methyl	Cc1cccc(NCC#N)c1	Cc1cc[c]c(NCC#N)c1 + [H]	4.890
hydroxymethyl	N#CCNc1cccc(CO)c1	N#CCNc1[c]ccc(CO)c1 + [H]	4.890
trifluoromethyl	N#CCNc1cccc(C(F)(F)F)c1	N#CCNc1[c]ccc(C(F)(F)F)c1 + [H]	4.892
nitro	N#CCNc1cccc([N+](=O)[O-])c1	N#CCNc1[c]ccc([N+](=O)[O-])c1 + [H]	4.903
H	N#CCNc1ccccc1	N#CCNc1[c]cccc1 + [H]	4.903
chloro	N#CCNc1cccc(Cl)c1	N#CCNc1[c]ccc(Cl)c1 + [H]	4.905
mercapto	N#CCNc1cccc(S)c1	N#CCNc1[c]ccc(S)c1 + [H]	4.905
phenyl	N#CCNc1cccc(-c2ccccc2)c1	N#CCNc1[c]ccc(-c2ccccc2)c1 + [H]	4.907
methylthio	CSc1cccc(NCC#N)c1	CSc1cc[c]c(NCC#N)c1 + [H]	4.908
methylsulfonyl	CS(=O)(=O)c1cccc(NCC#N)c1	CS(=O)(=O)c1cc[c]c(NCC#N)c1 + [H]	4.921
dimethylamino	CN(C)c1cccc(NCC#N)c1	CN(C)c1cc[c]c(NCC#N)c1 + [H]	4.935

substituent	molecule	product	bond dissociation enthalpy (eV)
dimethylamino	COC(O)(CN)CN(C)C	[CH2]OC(O)(CN)CN(C)C + [H]	4.131
ethyl	CCCC(O)(CN)OC	[CH2]OC(O)(CN)CCC + [H]	4.154
H	COC(C)(O)CN	[CH2]OC(C)(O)CN + [H]	4.163
ethynyl	C#CCC(O)(CN)OC	C#CCC(O)(CN)O[CH2] + [H]	4.169
silyl	COC(O)(CN)C[SiH3]	[CH2]OC(O)(CN)C[SiH3] + [H]	4.177
carbamoyl	COC(O)(CN)CC(N)=O	[CH2]OC(O)(CN)CC(N)=O + [H]	4.190
2-furyl	COC(O)(CN)Cc1ccco1	[CH2]OC(O)(CN)Cc1ccco1 + [H]	4.251

substituent	molecule	product	bond dissociation enthalpy (eV)
tert-butyl	CC(C)(C)CC(=O)c1cccc(S(C)(=O)=O)c1	CC(C)(C)C[C]=O + CS(=O)(=O)c1c[c]ccc1	4.195
methoxy	COCC(=O)c1cccc(S(C)(=O)=O)c1	COC[C]=O + CS(=O)(=O)c1c[c]ccc1	4.209
amino	CS(=O)(=O)c1cccc(C(=O)CN)c1	CS(=O)(=O)c1c[c]ccc1 + NC[C]=O	4.221
fluoro	CS(=O)(=O)c1cccc(C(=O)CF)c1	CS(=O)(=O)c1c[c]ccc1 + O=[C]CF	4.230
H	CC(=O)c1cccc(S(C)(=O)=O)c1	C[C]=O + CS(=O)(=O)c1c[c]ccc1	4.245
trifluoromethyl	CS(=O)(=O)c1cccc(C(=O)CC(F)(F)F)c1	CS(=O)(=O)c1c[c]ccc1 + O=[C]CC(F)(F)F	4.249
vinyl	C=CCC(=O)c1cccc(S(C)(=O)=O)c1	C=CC[C]=O + CS(=O)(=O)c1c[c]ccc1	4.250
ethyl	CCCC(=O)c1cccc(S(C)(=O)=O)c1	CCC[C]=O + CS(=O)(=O)c1c[c]ccc1	4.252
methyl	CCC(=O)c1cccc(S(C)(=O)=O)c1	CC[C]=O + CS(=O)(=O)c1c[c]ccc1	4.252
formyl	CS(=O)(=O)c1cccc(C(=O)CC=O)c1	CS(=O)(=O)c1c[c]ccc1 + O=[C]CC=O	4.281
methylthio	CSCC(=O)c1cccc(S(C)(=O)=O)c1	CSC[C]=O + CS(=O)(=O)c1c[c]ccc1	4.286
carboxy	CS(=O)(=O)c1cccc(C(=O)CC(=O)O)c1	CS(=O)(=O)c1c[c]ccc1 + O=[C]CC(=O)O	4.291